Bond strengths of COC(=O)c1ccc2c(C#N)c[nH]c2c1 (calculated, gas phase, 298.15 K, ±0.6 kcal/mol)

| bond | radicals formed | bond dissociation enthalpy (kcal/mol) |
| --- | --- | --- |
| C-C | COC(=O)c1ccc2[c]c[nH]c2c1 + [C]#N | 142.5 |
| C-H | COC(=O)c1ccc2c(C#N)[c][nH]c2c1 + hydrogen atom ([H]) | 120.7 |
| C-H | COC(=O)c1[c]c2[nH]cc(C#N)c2cc1 + hydrogen atom ([H]) | 115.2 |
| C-H | COC(=O)c1c[c]c2c(C#N)c[nH]c2c1 + hydrogen atom ([H]) | 114.6 |
| C-H | COC(=O)c1[c]cc2c(C#N)c[nH]c2c1 + hydrogen atom ([H]) | 114.3 |
| C-C | CO[C]=O + N#Cc1c[nH]c2c[c]ccc12 | 108.8 |
| C-O | methoxy radical (C[O]) + N#Cc1c[nH]c2cc([C]=O)ccc12 | 100.7 |
| C-H | [CH2]OC(=O)c1ccc2c(C#N)c[nH]c2c1 + hydrogen atom ([H]) | 99.3 |
| N-H | COC(=O)c1ccc2c(c1)[N]C=C2C#N + hydrogen atom ([H]) | 94.3 |
| C-O | methyl radical ([CH3]) + N#Cc1c[nH]c2cc(C([O])=O)ccc12 | 87.9 |